**Tautomers, calculated (isolated molecules, 298.15 K, ±3 kJ/mol)**

| tautomer A | tautomer B | ΔH (A to B) (kJ/mol) | ΔG (A to B) (kJ/mol) |
| --- | --- | --- | --- |
| O=C(O)CCC=C=Cc1ccc([N+](=O)[O-])cc1 | O=[N+]([O-])c1ccc(C=C=CCC=C(O)O)cc1 | 108.6 | 106.7 |